Computed proton affinities of CCSCC(F)(F)F (isolated molecules, 298.15 K, ±1.9 kJ/mol):

ion formed: atom, proton affinity (kJ/mol)
- CC[SH+]CC(F)(F)F: S, 800.4